Proton affinities (computed, isolated molecules, 298.15 K, ±1.9 kJ/mol)

**CC(=O)OCS(N)(=O)=O**

ion formed: atom; proton affinity (kJ/mol)
CC(=O)OCS(N)(=O)=[OH+]: O; 818
CC(=[OH+])OCS(N)(=O)=O: O; 802

**CN=C(C)P(C)C**

C[NH+]=C(C)P(C)C: N; 971

**O=C(O)c1cncnc1**

O=C(O)c1cnc[nH+]c1: N; 871
OC(=[OH+])c1cncnc1: O; 771

**NNC1CCC1Cl**

N[NH2+]C1CCC1Cl: N; 910
[NH3+]NC1CCC1Cl: N; 897

**CC(=O)CC(C)CN**

CC(=O)CC(C)C[NH3+]: N; 969

**C#CCC(=O)SC**

C#CCC(=[OH+])SC: O; 841
C#CCC(=O)[SH+]C: S; 784

**O=C(O)CC1CCC1**

OC(=[OH+])CC1CCC1: O; 819

**c1ccc2c(c1)OCS2**

c1ccc2c(c1)OC[SH+]2: S; 811
c1ccc2c(c1)[OH+]CS2: O; 759

**C#CC1CC1S(N)(=O)=O**

C#CC1CC1S(N)(=O)=[OH+]: O; 803

**CC(=O)Nc1nncs1**

CC(=O)Nc1n[nH+]cs1: N; 915
CC(=O)Nc1[nH+]ncs1: N; 911
CC(=[OH+])Nc1nncs1: O; 829

**O=C(O)C=CC1CO1**

OC(=[OH+])C=CC1CO1: O; 862
O=C(O)C=CC1C[OH+]1: O; 796